Heats of reaction, calculated (gas phase, 298.15 K, ±0.7 kcal/mol):

reaction                                                                                 type                                              ΔH (kcal/mol)  Gibbs energy of reaction (kcal/mol)
NCc1cc(C2CC2)on1 + hydrogen, [H][H] → CC(C)c1cc(CN)no1                                   opening of the three-membered ring with hydrogen  -37.1          -29.2
NCc1cc(C2CC2)on1 + methane, C → methylamine, CN + Cc1cc(C2CC2)on1                        exchange of groups with methane                   4.3            2.3
NCc1cc(C2CC2)on1 + chlorine, ClCl → NCc1noc(C2CC2)c1Cl + hydrogen chloride, Cl           chlorination of the aromatic ring                 -26.2          -25.9
NCc1cc(C2CC2)on1 + chlorine, ClCl → NCc1cc(C2CC2Cl)on1 + hydrogen chloride, Cl           chlorination of a saturated carbon                -27.6          -27.1
NCc1cc(C2CC2)on1 + chlorine, ClCl → NC(Cl)c1cc(C2CC2)on1 + hydrogen chloride, Cl         chlorination of a saturated carbon                -31.9          -31.1
NCc1cc(C2CC2)on1 + hydrogen, [H][H] → CCCc1cc(CN)no1                                     opening of the three-membered ring with hydrogen  -35.8          -28.1
NCc1cc(C2CC2)on1 + nitric acid, O[N+](=O)[O-] → NCc1noc(C2CC2)c1[N+](=O)[O-] + water, O  nitration of the aromatic ring with nitric acid   -28.0          -25.9